# Conformers of CC(=O)CNC(=O)NCOC(C)=O (computed, gas phase, atoms numbered as in the SMILES, hydrogens last, ±0.004 eV)

conformer: shape | ΔE (eV)
1: C1-C2-C4-N5 -165°; C2-C4-N5-C6 81°; C4-N5-C6-O7 15°; N5-C6-N8-C9 -170°; C6-N8-C9-O10 84° | 0.000
2: C1-C2-C4-N5 -178°; C2-C4-N5-C6 -165°; C4-N5-C6-O7 166°; N5-C6-N8-C9 -168°; C6-N8-C9-O10 80° | 0.074
3: C1-C2-C4-N5 174°; C2-C4-N5-C6 144°; C4-N5-C6-O7 10°; N5-C6-N8-C9 3°; C6-N8-C9-O10 66°; hydrogen bond N5-H···O3 2.12 Å | 0.074
4: C1-C2-C4-N5 178°; C2-C4-N5-C6 143°; C4-N5-C6-O7 10°; N5-C6-N8-C9 3°; C6-N8-C9-O10 66°; hydrogen bond N5-H···O3 2.12 Å | 0.075
5: C1-C2-C4-N5 175°; C2-C4-N5-C6 160°; C4-N5-C6-O7 9°; N5-C6-N8-C9 168°; C6-N8-C9-O10 -81° | 0.091